# Proton affinities (computed, isolated molecules, 298.15 K, from a machine-learned potential, ±0.02 eV)

## CC(=O)OC=C=CCc1cccs1

ion formed: atom; proton affinity (eV)
CC(=[OH+])OC=C=CCc1cccs1: O; 9.001

## CC(=O)OCC=C=CC(=O)O

CC(=O)OCC=C=CC(O)=[OH+]: O; 9.233
CC(=[OH+])OCC=C=CC(=O)O: O; 9.061
CC(=O)OCC=C=CC(=O)[OH2+]: O; 8.518

## CC(=O)OCC=C=CCC#N

CC(=[OH+])OCC=C=CCC#N: O; 9.124
CC(=O)[OH+]CC=C=CCC#N: O; 8.588
CC(=O)OCC=C=CCC#[NH+]: N; 8.256

## CC(=O)OCC=C=C[N+](=O)[O-]

CC(=[OH+])OCC=C=C[N+](=O)[O-]: O; 8.663
CC(=O)[OH+]CC=C=C[N+](=O)[O-]: O; 8.083

## CC(C)(C)CC=C=COC(F)(F)F

CC(C)(C)CC=C=C[OH+]C(F)(F)F: O; 7.404